## Electron affinities of radicals (computed, isolated molecules, 298.15 K, from a machine-learned potential, ±0.6 kcal/mol)

radical,anion,electron affinity (kcal/mol)
C[CH]C(=O)Nc1cccc(S)c1,C[CH-]C(=O)Nc1cccc(S)c1,42.4
CCC(=O)[N]c1cccc(S)c1,CCC(=O)[N-]c1cccc(S)c1,65.6
CCC(=O)Nc1cccc([S])c1,CCC(=O)Nc1cccc([S-])c1,57.7
C[CH]C(=O)Nc1cccc(SC)c1,C[CH-]C(=O)Nc1cccc(SC)c1,41.9
CCC(=O)[N]c1cccc(SC)c1,CCC(=O)[N-]c1cccc(SC)c1,64.0
C[CH]C(=O)Nc1cccc([N+](=O)[O-])c1,C[CH-]C(=O)Nc1cccc([N+](=O)[O-])c1,48.5
CCC(=O)[N]c1cccc([N+](=O)[O-])c1,CCC(=O)[N-]c1cccc([N+](=O)[O-])c1,74.5
CC[CH]C(=O)Nc1cccc(-c2ccccc2)c1,CC[CH-]C(=O)Nc1cccc(-c2ccccc2)c1,42.9
CCCC(=O)[N]c1cccc(-c2ccccc2)c1,CCCC(=O)[N-]c1cccc(-c2ccccc2)c1,64.5
CC[CH]C(=O)Nc1cccc(Br)c1,CC[CH-]C(=O)Nc1cccc(Br)c1,45.8
CCCC(=O)[N]c1cccc(Br)c1,CCCC(=O)[N-]c1cccc(Br)c1,71.8
CC[CH]C(=O)Nc1cccc(C#N)c1,CC[CH-]C(=O)Nc1cccc(C#N)c1,49.8
CCCC(=O)[N]c1cccc(C#N)c1,CCCC(=O)[N-]c1cccc(C#N)c1,74.7